Computed enthalpies of homolysis of C=Cc1nc2ccc(Cl)cc2[nH]1 (isolated molecules, 298.15 K, ±0.5 kcal/mol):

| bond | radicals formed | enthalpy of homolysis (kcal/mol) |
| --- | --- | --- |
| C-C | [CH]=C + Clc1ccc2n[c][nH]c2c1 | 122.4 |
| C-H | C=Cc1nc2ccc(Cl)[c]c2[nH]1 + [H] | 115.2 |
| C-H | C=Cc1nc2[c]cc(Cl)cc2[nH]1 + [H] | 114.8 |
| C-H | C=Cc1nc2c[c]c(Cl)cc2[nH]1 + [H] | 114.8 |
| C-H | [CH]=Cc1nc2ccc(Cl)cc2[nH]1 + [H] | 110.8 |
| C-H | C=[C]c1nc2ccc(Cl)cc2[nH]1 + [H] | 106.9 |
| C-Cl | C=Cc1nc2cc[c]cc2[nH]1 + [Cl] | 97.1 |
| N-H | C=CC1=Nc2ccc(Cl)cc2[N]1 + [H] | 95.6 |